Conformers, calculated (gas phase, atoms numbered as in the SMILES, hydrogens last, machine-learned potential, ±0.004 eV):

Nc1cccc(C(=O)Cc2ccccc2)c1:

conformer	shape	relative energy (eV)
1	H17-N1-C2-C3 -28°; C5-C6-C7-O8 176°; C6-C7-C9-C10 76°; C7-C9-C10-C11 -132°	0.000
2	H17-N1-C2-C3 -158°; C5-C6-C7-O8 -178°; C6-C7-C9-C10 -76°; C7-C9-C10-C11 -48°	0.001
3	H17-N1-C2-C3 -155°; C5-C6-C7-O8 8°; C6-C7-C9-C10 -76°; C7-C9-C10-C11 134°	0.014

O=Cc1cc(Cl)cc(CO)c1:

conformer	shape	relative energy (eV)
1	O1-C2-C3-C4 178°; C7-C8-C9-O10 -38°; C8-C9-O10-H17 -64°	0.000
2	O1-C2-C3-C4 179°; C7-C8-C9-O10 2°; C8-C9-O10-H17 -179°	0.015
3	O1-C2-C3-C4 0°; C7-C8-C9-O10 -179°; C8-C9-O10-H17 -180°	0.021
4	O1-C2-C3-C4 1°; C7-C8-C9-O10 88°; C8-C9-O10-H17 -177°	0.063

CO[C@H]1C(=O)N[C@@H]1C1CC1:

conformer	shape	relative energy (eV)
1	C1-O2-C3-C4 79°; N6-C7-C8-C9 38°	0.000
2	C1-O2-C3-C4 78°; N6-C7-C8-C9 -141°	0.029
3	C1-O2-C3-C4 179°; N6-C7-C8-C9 160°	0.042

CCOc1cc2ccccc2cc1NC(=O)c1ccoc1:

conformer	shape	relative energy (eV)
1	C1-C2-O3-C4 179°; C2-O3-C4-C5 1°; C12-C13-N14-C15 0°; C13-N14-C15-O16 0°; N14-C15-C17-C18 0°	0.000
2	C1-C2-O3-C4 180°; C2-O3-C4-C5 0°; C12-C13-N14-C15 0°; C13-N14-C15-O16 0°; N14-C15-C17-C18 -180°	0.020
3	C1-C2-O3-C4 78°; C2-O3-C4-C5 4°; C12-C13-N14-C15 -3°; C13-N14-C15-O16 0°; N14-C15-C17-C18 -6°	0.056
4	C1-C2-O3-C4 -78°; C2-O3-C4-C5 -4°; C12-C13-N14-C15 0°; C13-N14-C15-O16 0°; N14-C15-C17-C18 -178°	0.075

CC(C)CC(=O)C1CC1:

conformer	shape	relative energy (eV)
1	C1-C2-C4-C5 -70°; C2-C4-C5-O6 -10°; C4-C5-C7-C8 148°	0.000
2	C1-C2-C4-C5 -60°; C2-C4-C5-O6 111°; C4-C5-C7-C8 -153°	0.018
3	C1-C2-C4-C5 -63°; C2-C4-C5-O6 -67°; C4-C5-C7-C8 147°	0.042
4	C1-C2-C4-C5 64°; C2-C4-C5-O6 -88°; C4-C5-C7-C8 -145°	0.067

O=CN(CO)Cc1ccncc1:

conformer	shape	relative energy (eV)
1	O1-C2-N3-C4 -4°; C2-N3-C4-O5 -70°; N3-C4-O5-H16 71°; C2-N3-C6-C7 -129°; N3-C6-C7-C8 -148°	0.000
2	O1-C2-N3-C4 -176°; C2-N3-C4-O5 -116°; N3-C4-O5-H16 64°; C2-N3-C6-C7 -97°; N3-C6-C7-C8 -108°	0.006
3	O1-C2-N3-C4 1°; C2-N3-C4-O5 -62°; N3-C4-O5-H16 67°; C2-N3-C6-C7 110°; N3-C6-C7-C8 169°; hydrogen bond O5-H···O1 2.17 Å	0.009
4	O1-C2-N3-C4 -179°; C2-N3-C4-O5 -119°; N3-C4-O5-H16 58°; C2-N3-C6-C7 85°; N3-C6-C7-C8 97°	0.037
5	O1-C2-N3-C4 -178°; C2-N3-C4-O5 -107°; N3-C4-O5-H16 -159°; C2-N3-C6-C7 -102°; N3-C6-C7-C8 67°	0.073